Calculated electron affinities of radicals (isolated molecules, 298.15 K, machine-learned potential, ±0.02 eV):

radical: anion; electron affinity (eV)
C#Cc1cc(C[NH])ccc1CO: C#Cc1cc(C[NH-])ccc1CO; 1.252
C#CCC1C=C[N]C=C1: C#CCC1C=C[N-]C=C1; 1.604
C#Cc1cc(CN)ccc1C[O]: C#Cc1cc(CN)ccc1C[O-]; 2.272
C=CC1C[CH]C(=O)C(C(N)=O)C1: C=CC1C[CH-]C(=O)C(C(N)=O)C1; 2.304
C=CC1CCC(=O)[C](C(N)=O)C1: C=CC1CCC(=O)[C-](C(N)=O)C1; 2.662
[C]#CCC1C=CNC=C1: [C-]#CCC1C=CNC=C1; 2.854
C=CC1CCC(=O)C(C([NH])=O)C1: C=CC1CCC(=O)C(C([NH-])=O)C1; 3.252
[C]#Cc1cc(CN)ccc1CO: [C-]#Cc1cc(CN)ccc1CO; 3.625